**Computed geometry (isolated molecules, Å, at the energy minimum)**

24
C9H9NO5
H 0.6933 3.0633 -1.9691
C 0.0961 1.0905 -2.5540
C 0.0669 -0.2374 -2.1643
H 0.5265 -1.7083 -0.6828
C 1.6607 -0.1511 1.2671
C 1.1362 0.2734 -0.0825
H -1.0001 -0.6231 4.2811
C -1.3701 -0.7147 3.2637
O -2.2338 -2.2772 -3.6467
H -1.9142 0.1875 2.9982
C 1.1687 1.6160 -0.4601
O -0.2787 -0.9170 2.3567
O -0.4236 -1.1921 -3.0556
H -0.3043 1.3771 -3.5153
C 0.6557 2.0213 -1.6868
H 1.9215 -1.2070 1.2541
O -2.4023 -0.8438 -2.0180
O 0.5306 1.0758 3.0068
H 1.5964 2.3451 0.2147
H -2.0010 -1.5893 3.1603
C 0.6034 0.0915 2.3181
H 2.5335 0.4365 1.5393
N -1.8353 -1.4562 -2.8779
C 0.5739 -0.6607 -0.9470

Structure: COC(=O)Cc1cccc(O[N+](=O)[O-])c1

26
C8H15NO2
H 1.2977 -1.2921 3.4703
C -0.7033 1.1816 -1.9029
H -0.8914 -1.5257 -2.4455
H 2.4039 0.0811 3.6213
O 2.0164 -0.5360 1.6768
H -1.1328 1.2133 0.1880
C -2.0339 -1.1333 0.5038
H -1.0194 3.1261 -1.3650
H -0.3216 2.9707 -2.8217
C -1.1352 -0.8119 -0.4294
C 0.8958 0.6201 -0.0506
C 1.0204 0.3291 1.4180
N -0.3330 2.5942 -1.8842
H 0.4430 -1.9305 -1.3792
H -1.0874 -2.7964 -1.2379
C -0.5660 0.5846 -0.5032
H -0.0259 0.6702 -2.5894
C -0.6417 -1.8222 -1.4257
H -2.3759 -0.4044 1.2256
H 1.2857 1.6240 -0.2252
H -2.4363 -2.1352 0.5712
H 3.0349 -1.5118 3.1155
H -1.7243 1.0003 -2.2584
O 0.3289 0.8133 2.2785
H 1.5073 -0.0800 -0.6171
C 2.1944 -0.8294 3.0663

Structure: C=C(C)[C@H](CN)CC(=O)OC

25
C8H13NO3
C 2.3576 -0.2257 0.4224
O -1.2785 0.2298 -3.0078
H -2.5892 0.2518 -1.4055
H -2.0137 -1.6722 -2.6420
H -1.7300 -0.3773 0.7260
C 2.1193 -1.4314 -0.0887
H 3.3068 0.2744 0.2988
C -0.7785 0.0661 0.4572
O -1.2589 0.2920 3.3244
H 1.1701 -1.9362 -0.0069
H 0.4238 -1.0537 1.8279
C -0.6066 0.6599 -0.7205
C -1.6821 0.7569 -1.7579
N 0.4625 1.7651 3.1877
O 1.5113 0.5567 1.1482
C -0.2515 0.6984 2.7797
H 1.3015 2.0264 2.7065
H -0.8517 -1.4864 -3.9747
C 0.2703 -0.0121 1.5305
H 0.1578 2.2601 4.0047
H 0.3512 1.0979 -0.9763
C -1.0971 -1.1686 -2.9659
H 2.9152 -1.9218 -0.6249
H -0.2854 -1.4513 -2.2910
H -1.9243 1.8012 -1.9520

Structure: C=CO[C@H](/C=C/COC)C(N)=O

25
C8H13NO3
C 0.3823 1.3589 0.1700
O -2.3800 -0.1731 -0.0839
H 2.5384 0.2632 -2.0137
H 1.7071 -1.1628 -2.6741
H 2.7235 -0.1579 -3.7299
H -0.9231 1.1838 -2.7126
H 0.7181 2.0902 0.8946
O 0.4449 -0.0505 2.0438
H 0.9023 -1.3142 3.5365
H 0.8327 2.5888 -1.4465
C -1.6889 0.1807 0.8508
H -1.5548 0.8613 2.7726
C -0.3651 -2.3262 2.1772
C 0.3315 -1.2805 2.6201
O 0.9344 0.6600 -3.2781
H -0.3389 -3.2334 2.7589
H -0.9592 -2.3184 1.2765
C 2.0306 -0.1402 -2.8941
H 0.0686 -0.7706 0.1438
H -3.1580 0.7682 2.1172
C -0.0364 0.7498 -2.2519
C 0.4294 1.6325 -1.1339
N -2.1637 0.7411 1.9846
C -0.1615 0.0951 0.7660
H -0.3143 -0.2457 -1.8938

Structure: C=CO[C@H](/C=C\COC)C(N)=O

27
C8H5F4N7O3
N 0.6763 0.3906 -0.9628
C 0.1061 1.6029 -1.1931
O 1.9544 -1.4350 -1.1613
F 0.4640 4.0810 -3.4919
H -1.7198 -3.7063 2.8466
C -0.7846 0.7663 0.4749
F -1.7667 -2.0997 0.7749
F -1.3978 3.4222 -2.6515
H 3.9204 -1.5857 -1.8150
C -1.6692 -0.3868 2.4207
O 0.5123 2.3451 -2.2287
C -1.7184 -2.6463 3.0547
O 2.2233 0.2469 -2.6431
C 1.6990 -0.2536 -1.6911
F 0.0707 4.3717 -1.4021
N -1.7651 -2.2809 4.3425
C -1.7010 -1.7226 2.0417
N -1.6488 0.6809 1.5465
N -1.8179 -1.0025 4.6473
N -1.7531 -0.0712 3.7165
H 2.7093 -2.3305 -2.8774
C -0.1054 3.5608 -2.4277
H -1.8527 1.5652 1.9885
C 2.9955 -2.1539 -1.8449
N -0.8154 1.8814 -0.3212
H 3.0953 -3.0863 -1.3041
N 0.0892 -0.1537 0.1615

Structure: COC(=O)n1nc(Nc2nnncc2F)nc1OC(F)(F)F

21
C7H13N
H -0.7668 1.4793 2.3749
H 1.3110 1.3322 1.0731
H -0.6317 2.5675 0.1364
C 1.1019 -1.2707 -1.0753
C -0.5996 0.3866 0.5330
H -2.2312 0.6093 1.9187
N -0.3133 -1.1043 -1.3852
H -0.5614 1.5192 -1.3659
H 1.6099 -1.6855 -1.9452
C -1.0673 -0.8705 -0.1617
H -0.8459 -0.2738 2.5672
H -0.9574 -1.7090 0.5458
H 2.6758 -0.0706 -0.2549
H 1.2450 -1.9696 -0.2363
C 0.8046 0.8580 0.2421
C -0.3871 1.6110 -0.3032
C 1.6973 0.0820 -0.7122
H -0.6690 -1.9297 -1.8455
H -2.1275 -0.7809 -0.4081
H 1.8530 0.6602 -1.6241
C -1.1403 0.5591 1.9264

Structure: C[C@]12CNCC[C@H]1C2